**Computed enthalpies of homolysis (gas phase, 298.15 K, ±0.6 kcal/mol)**

CS(=O)(=O)c1ccnc(C(F)(F)F)c1

{"bond": "C-F", "radicals_formed": "CS(=O)(=O)c1ccnc([C](F)F)c1 + [F]", "enthalpy_of_homolysis_kcal_per_mol": 117.9}
{"bond": "C-H", "radicals_formed": "CS(=O)(=O)c1[c]c(C(F)(F)F)ncc1 + [H]", "enthalpy_of_homolysis_kcal_per_mol": 115.8}
{"bond": "C-H", "radicals_formed": "CS(=O)(=O)c1[c]cnc(C(F)(F)F)c1 + [H]", "enthalpy_of_homolysis_kcal_per_mol": 115.6}
{"bond": "C-H", "radicals_formed": "CS(=O)(=O)c1c[c]nc(C(F)(F)F)c1 + [H]", "enthalpy_of_homolysis_kcal_per_mol": 108.9}
{"bond": "C-H", "radicals_formed": "[CH2]S(=O)(=O)c1ccnc(C(F)(F)F)c1 + [H]", "enthalpy_of_homolysis_kcal_per_mol": 104.6}
{"bond": "C-C", "radicals_formed": "CS(=O)(=O)c1c[c]ncc1 + F[C](F)F", "enthalpy_of_homolysis_kcal_per_mol": 103.5}
{"bond": "C-S", "radicals_formed": "C[S](=O)=O + FC(F)(F)c1c[c]ccn1", "enthalpy_of_homolysis_kcal_per_mol": 79.4}
{"bond": "C-S", "radicals_formed": "[CH3] + O=[S](=O)c1ccnc(C(F)(F)F)c1", "enthalpy_of_homolysis_kcal_per_mol": 72.7}

C=Cc1cc2ccc(C(N)=O)cc2o1

{"bond": "C-C", "radicals_formed": "[CH]=C + NC(=O)c1ccc2c[c]oc2c1", "enthalpy_of_homolysis_kcal_per_mol": 126.6}
{"bond": "C-H", "radicals_formed": "C=Cc1[c]c2ccc(C(N)=O)cc2o1 + [H]", "enthalpy_of_homolysis_kcal_per_mol": 120.4}
{"bond": "C-H", "radicals_formed": "C=Cc1cc2[c]cc(C(N)=O)cc2o1 + [H]", "enthalpy_of_homolysis_kcal_per_mol": 113.6}
{"bond": "C-H", "radicals_formed": "C=Cc1cc2ccc(C(N)=O)[c]c2o1 + [H]", "enthalpy_of_homolysis_kcal_per_mol": 113.4}
{"bond": "C-H", "radicals_formed": "[CH]=Cc1cc2ccc(C(N)=O)cc2o1 + [H]", "enthalpy_of_homolysis_kcal_per_mol": 113.0}
{"bond": "C-H", "radicals_formed": "C=Cc1cc2c[c]c(C(N)=O)cc2o1 + [H]", "enthalpy_of_homolysis_kcal_per_mol": 111.3}
{"bond": "N-H", "radicals_formed": "C=Cc1cc2ccc(C([NH])=O)cc2o1 + [H]", "enthalpy_of_homolysis_kcal_per_mol": 110.0}
{"bond": "C-H", "radicals_formed": "C=[C]c1cc2ccc(C(N)=O)cc2o1 + [H]", "enthalpy_of_homolysis_kcal_per_mol": 103.9}
{"bond": "C-C", "radicals_formed": "C=Cc1cc2cc[c]cc2o1 + N[C]=O", "enthalpy_of_homolysis_kcal_per_mol": 101.2}
{"bond": "C-N", "radicals_formed": "C=Cc1cc2ccc([C]=O)cc2o1 + [NH2]", "enthalpy_of_homolysis_kcal_per_mol": 97.6}

CN(C)CC(=O)N(C)CC(=O)O

{"bond": "O-H", "radicals_formed": "CN(C)CC(=O)N(C)CC([O])=O + [H]", "enthalpy_of_homolysis_kcal_per_mol": 110.1}
{"bond": "C-O", "radicals_formed": "CN(C)CC(=O)N(C)C[C]=O + [OH]", "enthalpy_of_homolysis_kcal_per_mol": 109.4}
{"bond": "C-H", "radicals_formed": "[CH2]N(CC(=O)O)C(=O)CN(C)C + [H]", "enthalpy_of_homolysis_kcal_per_mol": 94.5}
{"bond": "C-H", "radicals_formed": "[CH2]N(C)CC(=O)N(C)CC(=O)O + [H]", "enthalpy_of_homolysis_kcal_per_mol": 93.1}
{"bond": "C-N", "radicals_formed": "CN(C)CC(=O)[N]CC(=O)O + [CH3]", "enthalpy_of_homolysis_kcal_per_mol": 92.6}
{"bond": "C-N", "radicals_formed": "CN(C)C[C]=O + C[N]CC(=O)O", "enthalpy_of_homolysis_kcal_per_mol": 90.5}
{"bond": "C-H", "radicals_formed": "CN(C)CC(=O)N(C)[CH]C(=O)O + [H]", "enthalpy_of_homolysis_kcal_per_mol": 87.4}
{"bond": "C-N", "radicals_formed": "C[N]C(=O)CN(C)C + [CH2]C(=O)O", "enthalpy_of_homolysis_kcal_per_mol": 87.1}
{"bond": "C-C", "radicals_formed": "[CH2]N(C)C(=O)CN(C)C + O=[C]O", "enthalpy_of_homolysis_kcal_per_mol": 85.8}
{"bond": "C-H", "radicals_formed": "CN(C)[CH]C(=O)N(C)CC(=O)O + [H]", "enthalpy_of_homolysis_kcal_per_mol": 84.8}
{"bond": "C-N", "radicals_formed": "[CH3] + C[N]CC(=O)N(C)CC(=O)O", "enthalpy_of_homolysis_kcal_per_mol": 79.8}
{"bond": "C-C", "radicals_formed": "[CH2]N(C)C + CN([C]=O)CC(=O)O", "enthalpy_of_homolysis_kcal_per_mol": 79.1}
{"bond": "C-N", "radicals_formed": "C[N]C + [CH2]C(=O)N(C)CC(=O)O", "enthalpy_of_homolysis_kcal_per_mol": 76.6}